# Acidities, calculated (isolated molecules, 298.15 K, ±2 kJ/mol)

## NC(Br)CCS

ion formed	atom	deprotonation enthalpy (kJ/mol)
NC(Br)CC[S-]	S	1453.0

## CC(=Cc1ccc(N)cc1)C(=O)O

ion formed	atom	deprotonation enthalpy (kJ/mol)
CC(=Cc1ccc(N)cc1)C(=O)[O-]	O	1438.3
CC(=Cc1ccc([NH-])cc1)C(=O)O	N	1459.3

## C#CC1CCCOC(C#C)C1C

ion formed	atom	deprotonation enthalpy (kJ/mol)
[C-]#CC1OCCCC(C#C)C1C	C	1538.6
[C-]#CC1CCCOC(C#C)C1C	C	1562.3